Distorted molecules: computed positions (Å) and forces (eV/Å, ±0.009); atoms in the order of the SMILES, hydrogens last

# O=CN(CF)Cc1ccc(F)cc1

Energy above the relaxed shape: 5.24 eV

Positions:
O1 -1.99 -1.55 2.30
C2 -2.22 -0.43 1.75
N3 -1.20 0.60 1.59
C4 -1.51 1.77 0.99
F5 -1.04 2.76 1.85
C6 0.19 0.04 1.56
C7 0.62 -0.34 0.12
C8 0.27 -1.30 -0.64
C9 0.57 -1.63 -1.98
C10 1.70 -0.77 -2.51
F11 2.01 -0.97 -3.71
C12 2.14 0.34 -1.85
C13 1.58 0.43 -0.60
H14 -3.25 0.15 1.73
H15 -0.80 2.11 0.21
H16 -2.56 1.89 0.80
H17 0.76 0.76 1.80
H18 0.14 -0.85 2.02
H19 -0.52 -2.11 -0.18
H20 0.24 -2.51 -2.35
H21 2.69 0.87 -2.35
H22 2.01 1.49 0.01

Forces:
O1 -0.96 3.48 -2.69
C2 0.68 0.73 3.44
N3 -0.62 -6.36 0.28
C4 2.00 2.78 -1.27
F5 -0.63 1.40 1.64
C6 -4.84 -2.09 -6.15
C7 3.47 5.84 1.54
C8 -6.09 -9.01 -2.16
C9 4.89 5.42 2.18
C10 -5.53 -2.85 2.62
F11 1.68 -0.66 -3.98
C12 -6.35 -6.93 4.78
C13 2.04 6.29 4.22
H14 1.40 -1.72 -0.42
H15 -1.09 -1.34 -0.95
H16 -0.35 0.08 -0.17
H17 4.62 4.78 2.76
H18 0.21 -2.48 2.60
H19 1.71 1.95 -1.01
H20 -0.85 -2.38 -1.65
H21 5.93 6.17 -4.05
H22 -1.33 -3.09 -1.55

Bond to hydrogen, length, relaxed length, force on H away from its neighbour:
C2–H14 1.18 1.11 -2.06
C4–H15 1.11 1.09 -0.44
C4–H16 1.07 1.08 0.38
C6–H17 0.95 1.09 7.10
C6–H18 1.00 1.09 3.38
C8–H19 1.22 1.08 -2.78
C9–H20 1.01 1.09 2.96
C12–H21 0.91 1.08 9.37
C13–H22 1.30 1.08 -3.70

# CC(=O)c1ccnc(C(F)F)n1

Energy above the relaxed shape: 2.66 eV

Positions:
C1 0.87 -1.91 1.76
C2 -0.44 -1.66 1.33
O3 -1.44 -2.07 1.70
C4 -0.60 -0.43 0.51
C5 -1.78 -0.02 -0.13
C6 -1.88 0.90 -1.03
N7 -0.72 1.54 -1.52
C8 0.30 1.06 -1.10
C9 1.61 1.74 -1.50
F10 2.39 0.95 -2.15
F11 2.28 2.24 -0.45
N12 0.56 0.14 -0.11
H13 1.34 -2.19 0.93
H14 1.22 -0.94 2.18
H15 0.79 -2.81 2.55
H16 -2.67 -0.47 0.27
H17 -2.88 1.33 -1.48
H18 1.35 2.61 -2.17

Forces:
C1 -0.03 -2.07 5.51
C2 1.16 4.87 -1.17
O3 -5.49 -3.86 2.27
C4 3.94 2.81 -5.70
C5 -1.64 -3.23 4.01
C6 -0.46 4.81 -4.05
N7 -7.74 1.23 -2.06
C8 7.76 -1.97 3.99
C9 -2.13 3.14 -1.14
F10 1.71 -2.04 -1.13
F11 0.07 -0.10 0.71
N12 -2.92 -1.81 1.78
H13 2.86 -0.93 -2.85
H14 0.38 -0.88 -0.22
H15 0.61 2.25 -1.68
H16 -0.35 -0.18 -0.05
H17 2.05 -1.22 1.04
H18 0.20 -0.83 0.74

Bond to hydrogen, length, relaxed length, force on H away from its neighbour:
C1–H13 0.99 1.09 3.99
C1–H14 1.11 1.09 -0.73
C1–H15 1.20 1.09 -2.83
C5–H16 1.07 1.09 0.35
C6–H17 1.18 1.08 -2.58
C9–H18 1.13 1.08 -1.13

# C=C[C@H](CC(C)=O)OC(=O)CCN

Energy above the relaxed shape: 0.32 eV

Positions:
C1 1.49 2.97 -0.62
C2 1.35 2.21 0.45
C3 0.58 0.99 0.58
C4 1.36 -0.27 0.81
C5 2.04 -0.28 2.16
C6 2.97 -1.42 2.38
O7 1.80 0.57 3.02
O8 -0.19 0.85 -0.62
C9 -1.33 0.13 -0.56
O10 -1.73 -0.40 0.44
C11 -2.02 0.05 -1.89
C12 -3.25 -0.90 -1.88
N13 -2.81 -2.24 -1.60
H14 0.92 2.73 -1.51
H15 2.11 3.85 -0.67
H16 1.94 2.46 1.35
H17 -0.15 1.10 1.42
H18 2.07 -0.39 -0.01
H19 0.67 -1.16 0.76
H20 2.55 -2.39 2.12
H21 3.29 -1.39 3.39
H22 3.85 -1.29 1.70
H23 -2.33 1.05 -2.17
H24 -1.30 -0.33 -2.61
H25 -3.98 -0.54 -1.14
H26 -3.72 -0.86 -2.84
H27 -2.57 -2.36 -0.63
H28 -3.62 -2.89 -1.75

Forces:
C1 -0.61 0.07 -0.84
C2 2.36 1.42 1.22
C3 -2.82 -0.58 0.69
C4 0.02 -0.70 -0.09
C5 -0.66 0.86 0.55
C6 0.73 0.13 -0.60
O7 0.45 -1.29 -1.21
O8 -0.42 -0.24 -0.76
C9 0.35 0.18 -0.57
O10 -0.26 -0.38 1.00
C11 -0.57 -0.75 -0.08
C12 0.74 1.25 1.34
N13 -1.17 -1.71 -0.54
H14 0.18 0.07 0.01
H15 0.00 -0.15 0.28
H16 -0.50 -0.19 -0.57
H17 0.61 -0.06 -0.47
H18 0.12 -0.09 0.24
H19 0.50 0.80 0.14
H20 -0.21 0.09 0.04
H21 0.35 -0.22 0.69
H22 -0.46 0.00 0.40
H23 0.02 0.36 -0.22
H24 0.05 0.18 -0.11
H25 0.14 0.05 -0.21
H26 -0.14 -0.06 -0.61
H27 0.09 0.28 0.19
H28 1.10 0.69 0.09

Bond to hydrogen, length, relaxed length, force on H away from its neighbour:
C1–H14 1.08 1.08 -0.12
C1–H15 1.08 1.07 -0.14
C2–H16 1.10 1.09 -0.77
C3–H17 1.12 1.09 -0.76
C4–H18 1.09 1.09 -0.09
C4–H19 1.13 1.09 -0.94
C6–H20 1.09 1.08 -0.01
C6–H21 1.06 1.09 0.76
C6–H22 1.12 1.09 -0.60
C11–H23 1.08 1.09 0.38
C11–H24 1.09 1.09 0.04
C12–H25 1.10 1.10 -0.22
C12–H26 1.07 1.09 0.61
N13–H27 1.01 1.01 0.17
N13–H28 1.05 1.01 -1.29

# CC#CCOCc1ccc(C#N)cc1

Energy above the relaxed shape: 10.31 eV

Positions:
C1 -1.13 0.86 -4.46
C2 -0.61 1.28 -2.83
C3 -0.34 1.49 -1.87
C4 -0.18 2.13 -0.53
O5 1.12 1.95 -0.09
C6 1.67 0.59 0.03
C7 1.13 -0.30 0.86
C8 0.95 0.12 2.13
C9 0.31 -0.76 3.14
C10 -0.37 -1.97 2.60
C11 -0.89 -2.78 3.72
N12 -1.71 -3.42 4.50
C13 -0.16 -2.15 1.19
C14 0.03 -1.24 0.35
H15 -0.61 1.45 -5.02
H16 -2.18 0.75 -4.27
H17 -0.74 -0.02 -4.70
H18 -0.90 1.61 0.24
H19 -0.29 3.20 -0.38
H20 2.72 0.87 0.11
H21 1.45 0.37 -1.31
H22 1.61 0.89 2.59
H23 0.33 -0.37 4.19
H24 -0.74 -3.03 0.83
H25 0.26 -1.62 -0.69

Forces:
C1 -1.57 -0.04 8.85
C2 -9.32 -8.59 -34.88
C3 7.42 8.77 31.16
C4 -0.74 -2.57 1.55
O5 1.41 -0.14 1.97
C6 2.32 5.68 -10.32
C7 -6.94 -2.37 1.97
C8 1.27 -1.77 4.33
C9 -1.03 -0.04 -2.57
C10 3.28 3.29 3.71
C11 -6.10 -4.29 2.93
N12 6.16 4.53 -5.34
C13 -6.59 -7.86 6.01
C14 7.72 4.81 -5.23
H15 1.63 4.66 -3.64
H16 -0.47 0.78 -1.02
H17 1.41 -4.13 -0.24
H18 0.86 0.87 -1.38
H19 -0.57 -0.06 -0.98
H20 0.06 -0.65 0.26
H21 1.17 -0.64 3.81
H22 -0.73 -0.33 -0.75
H23 -0.33 -0.98 -1.02
H24 0.67 0.06 0.10
H25 -0.99 1.01 0.72

Bond to hydrogen, length, relaxed length, force on H away from its neighbour:
C1–H15 0.97 1.08 5.84
C1–H16 1.07 1.09 0.20
C1–H17 0.99 1.08 4.28
C4–H18 1.18 1.10 -1.82
C4–H19 1.09 1.09 -0.14
C6–H20 1.09 1.09 -0.09
C6–H21 1.38 1.10 -3.80
C8–H22 1.11 1.09 -0.97
C9–H23 1.12 1.08 -1.30
C13–H24 1.11 1.08 -0.43
C14–H25 1.13 1.09 -1.20

# C=C/C=C(\NC(C)=O)C(=O)C#CC

Energy above the relaxed shape: 0.48 eV

Positions:
C1 0.62 -0.84 -3.17
C2 0.74 -1.02 -1.85
C3 0.17 -0.07 -0.95
C4 0.32 -0.08 0.41
N5 0.83 -1.12 1.21
C6 0.42 -2.46 1.08
C7 0.87 -3.28 2.32
O8 -0.18 -2.93 0.16
C9 -0.10 1.05 1.21
O10 0.08 1.09 2.41
C11 -0.72 2.24 0.52
C12 -1.22 3.16 0.02
C13 -1.83 4.36 -0.57
H14 1.06 -1.59 -3.89
H15 0.09 -0.02 -3.63
H16 1.26 -1.88 -1.48
H17 -0.29 0.84 -1.36
H18 1.05 -0.80 2.16
H19 1.60 -2.78 2.86
H20 0.00 -3.48 2.90
H21 1.20 -4.29 1.93
H22 -1.59 4.38 -1.66
H23 -1.48 5.26 -0.12
H24 -2.89 4.30 -0.52

Forces:
C1 0.86 -1.55 -1.69
C2 -0.22 -0.04 -0.40
C3 0.31 0.72 1.19
C4 -0.37 -0.47 -0.86
N5 -0.21 -0.61 -0.30
C6 1.21 0.39 2.10
C7 -0.99 -1.45 -2.84
O8 -0.42 0.00 -0.80
C9 -0.75 2.07 -0.32
O10 0.04 -0.11 0.28
C11 2.77 -5.40 2.71
C12 -2.29 4.58 -2.15
C13 0.67 -1.13 -1.49
H14 -0.57 1.10 1.07
H15 -0.13 0.21 0.19
H16 0.01 -0.02 0.14
H17 0.17 -0.60 0.19
H18 -0.19 -0.22 -0.57
H19 1.37 0.65 1.06
H20 -0.62 0.01 0.59
H21 -0.04 1.10 0.48
H22 -0.03 0.09 0.74
H23 0.26 0.63 0.44
H24 -0.81 0.04 0.27

Bond to hydrogen, length, relaxed length, force on H away from its neighbour:
C1–H14 1.13 1.08 -1.64
C1–H15 1.08 1.08 0.14
C2–H16 1.07 1.07 0.07
C3–H17 1.10 1.08 -0.64
N5–H18 1.03 1.02 -0.64
C7–H19 1.04 1.09 1.83
C7–H20 1.06 1.10 0.83
C7–H21 1.13 1.09 -1.16
C13–H22 1.12 1.08 -0.73
C13–H23 1.07 1.09 0.80
C13–H24 1.06 1.08 0.82

# CC(C)(C)C(=C=O)Cc1ccc(C#N)cc1

Energy above the relaxed shape: 2.81 eV

Positions:
C1 -0.57 3.04 -1.35
C2 -0.28 1.91 -0.42
C3 -0.01 2.45 1.05
C4 -1.49 1.05 -0.30
C5 0.96 1.03 -0.89
C6 1.46 1.30 -2.16
O7 1.82 1.48 -3.12
C8 1.70 0.09 -0.02
C9 0.95 -1.13 0.29
C10 0.71 -1.45 1.65
C11 0.02 -2.61 1.88
C12 -0.59 -3.42 0.95
C13 -1.30 -4.59 1.23
N14 -1.90 -5.55 1.41
C15 -0.30 -3.10 -0.41
C16 0.39 -1.95 -0.72
H17 0.27 3.71 -1.43
H18 -0.76 2.64 -2.42
H19 -1.42 3.59 -1.12
H20 0.96 3.11 0.97
H21 -0.76 3.07 1.32
H22 0.18 1.71 1.67
H23 -2.31 1.55 0.06
H24 -1.75 0.59 -1.28
H25 -1.41 0.15 0.44
H26 1.99 0.61 0.91
H27 2.64 -0.19 -0.54
H28 1.14 -0.94 2.35
H29 -0.29 -2.92 2.94
H30 -0.72 -3.68 -1.22
H31 0.53 -1.62 -1.72

Forces:
C1 1.29 -1.55 -2.93
C2 1.27 -0.81 1.70
C3 4.21 2.67 -5.86
C4 0.26 -4.10 0.05
C5 -0.37 2.61 -3.10
C6 -7.04 -3.66 18.81
O7 6.01 3.03 -16.10
C8 1.20 0.84 0.03
C9 -1.30 -1.45 1.16
C10 -1.22 -2.82 -5.87
C11 -2.20 -1.20 3.84
C12 2.06 1.54 -2.72
C13 -0.34 -0.32 0.33
N14 -0.48 -0.80 0.20
C15 -0.87 0.11 0.14
C16 0.70 0.45 1.59
H17 0.47 0.48 0.00
H18 0.30 0.52 1.59
H19 -1.61 0.90 0.82
H20 -1.69 -1.10 0.35
H21 -2.77 1.93 1.18
H22 0.62 -3.54 3.18
H23 -1.75 1.45 0.57
H24 0.07 0.29 0.43
H25 0.32 1.65 -1.36
H26 0.02 -0.36 -0.36
H27 -0.17 0.06 0.28
H28 2.03 2.79 3.91
H29 0.95 0.65 -1.14
H30 0.00 -0.20 0.10
H31 0.03 -0.06 -0.79

Bond to hydrogen, length, relaxed length, force on H away from its neighbour:
C1–H17 1.08 1.10 0.66
C1–H18 1.16 1.09 -1.70
C1–H19 1.04 1.09 1.98
C3–H20 1.18 1.09 -2.04
C3–H21 1.01 1.09 3.56
C3–H22 0.98 1.08 4.79
C4–H23 1.03 1.09 2.31
C4–H24 1.11 1.10 -0.51
C4–H25 1.17 1.08 -2.11
C8–H26 1.10 1.09 -0.47
C8–H27 1.11 1.09 -0.29
C10–H28 0.97 1.08 5.20
C11–H29 1.15 1.08 -1.49
C15–H30 1.08 1.08 0.03
C16–H31 1.06 1.08 0.73

# CC(=O)NC[C@H](Cl)C(=O)O

Energy above the relaxed shape: 3.97 eV

Positions:
C1 -0.79 2.13 -1.83
C2 -0.39 0.74 -1.57
O3 0.46 0.39 -2.40
N4 -0.80 -0.03 -0.53
C5 -0.67 -1.36 -0.15
C6 0.77 -1.33 0.70
Cl7 1.37 -2.86 1.03
C8 0.66 -0.49 1.95
O9 -0.32 -0.08 2.64
O10 1.86 -0.15 2.57
H11 -1.73 2.18 -1.38
H12 -0.99 2.08 -2.68
H13 0.03 2.71 -1.39
H14 -1.46 0.46 0.19
H15 -1.25 -1.76 0.65
H16 -0.42 -1.76 -1.13
H17 1.68 -0.90 0.20
H18 1.64 0.27 3.42

Forces:
C1 1.54 -0.72 12.64
C2 2.93 -1.85 -1.87
O3 -0.25 -1.58 0.81
N4 -5.26 4.96 3.62
C5 6.22 0.34 -0.34
C6 -0.09 2.09 -1.33
Cl7 0.46 -2.87 1.01
C8 -1.10 2.44 5.29
O9 1.26 -1.86 -3.44
O10 -0.18 -0.93 -1.64
H11 -1.43 1.49 1.43
H12 -1.69 0.49 -12.33
H13 -0.54 0.68 -0.60
H14 1.84 -0.71 -2.21
H15 -1.50 -0.20 -0.60
H16 -0.40 -1.88 0.62
H17 -1.55 0.36 -0.42
H18 -0.26 -0.25 -0.64

Bond to hydrogen, length, relaxed length, force on H away from its neighbour:
C1–H11 1.04 1.09 1.98
C1–H12 0.87 1.09 12.34
C1–H13 1.10 1.09 -0.28
N4–H14 1.09 1.01 -2.89
C5–H15 1.07 1.08 0.44
C5–H16 1.09 1.09 0.04
C6–H17 1.12 1.08 -0.93
O10–H18 0.97 0.96 -0.61

# CC#C[C@H]1CC[C@@H](Br)C1=O

Energy above the relaxed shape: 0.28 eV

Positions:
C1 2.53 -2.91 0.19
C2 1.38 -1.99 0.18
C3 0.44 -1.23 0.18
C4 -0.63 -0.24 0.13
C5 -0.56 0.92 1.07
C6 -1.49 1.97 0.49
C7 -1.16 1.85 -1.01
Br8 0.47 2.79 -1.45
C9 -0.88 0.36 -1.27
O10 -0.91 -0.20 -2.33
H11 2.88 -3.08 -0.81
H12 2.23 -3.86 0.64
H13 3.35 -2.49 0.80
H14 -1.60 -0.87 0.33
H15 -0.89 0.65 2.11
H16 0.45 1.25 1.16
H17 -2.51 1.71 0.61
H18 -1.30 3.01 0.82
H19 -1.93 2.24 -1.68

Forces:
C1 -0.02 0.16 0.96
C2 0.06 0.00 0.04
C3 0.34 0.36 -0.05
C4 -1.69 -2.67 -0.55
C5 -1.03 -0.29 2.20
C6 1.89 1.08 -1.21
C7 -1.08 0.19 -0.40
Br8 0.23 0.11 -0.03
C9 0.15 0.64 1.01
O10 -0.01 -0.16 -0.16
H11 0.14 -0.09 -0.29
H12 0.15 0.24 -0.21
H13 -0.52 -0.24 -0.45
H14 1.33 1.29 -0.25
H15 0.37 0.06 -0.90
H16 0.72 0.51 -0.09
H17 -1.11 -0.28 0.29
H18 -0.22 -0.80 0.01
H19 0.31 -0.10 0.10

Bond to hydrogen, length, relaxed length, force on H away from its neighbour:
C1–H11 1.07 1.10 0.33
C1–H12 1.09 1.08 -0.34
C1–H13 1.10 1.09 -0.73
C4–H14 1.17 1.09 -1.83
C5–H15 1.12 1.09 -0.96
C5–H16 1.07 1.09 0.83
C6–H17 1.06 1.09 1.17
C6–H18 1.11 1.08 -0.79
C7–H19 1.09 1.08 -0.32